Calculated effects of one substituent (gas phase, 298.15 K, ±2 kJ/mol)

Bond dissociation enthalpy

substituent,molecule,product,bond dissociation enthalpy (kJ/mol)
H,O=C(O)c1cc2ccccc2[nH]1,O=C(O)c1cc2c[c]ccc2[nH]1 + [H],469
dimethylamino,CN(C)c1cccc2cc(C(=O)O)[nH]c12,CN(C)c1c[c]cc2cc(C(=O)O)[nH]c12 + [H],472
methoxy,COc1cccc2cc(C(=O)O)[nH]c12,COc1c[c]cc2cc(C(=O)O)[nH]c12 + [H],472
isopropyl,CC(C)c1cccc2cc(C(=O)O)[nH]c12,CC(C)c1c[c]cc2cc(C(=O)O)[nH]c12 + [H],473
tert-butyl,CC(C)(C)c1cccc2cc(C(=O)O)[nH]c12,CC(C)(C)c1c[c]cc2cc(C(=O)O)[nH]c12 + [H],473
amino,Nc1cccc2cc(C(=O)O)[nH]c12,Nc1c[c]cc2cc(C(=O)O)[nH]c12 + [H],473
cyclopropyl,O=C(O)c1cc2cccc(C3CC3)c2[nH]1,O=C(O)c1cc2c[c]cc(C3CC3)c2[nH]1 + [H],473
ethyl,CCc1cccc2cc(C(=O)O)[nH]c12,CCc1c[c]cc2cc(C(=O)O)[nH]c12 + [H],473
aminomethyl,NCc1cccc2cc(C(=O)O)[nH]c12,NCc1c[c]cc2cc(C(=O)O)[nH]c12 + [H],473
methylthio,CSc1cccc2cc(C(=O)O)[nH]c12,CSc1c[c]cc2cc(C(=O)O)[nH]c12 + [H],473
hydroxy,O=C(O)c1cc2cccc(O)c2[nH]1,O=C(O)c1cc2c[c]cc(O)c2[nH]1 + [H],473
phenyl,O=C(O)c1cc2cccc(-c3ccccc3)c2[nH]1,O=C(O)c1cc2c[c]cc(-c3ccccc3)c2[nH]1 + [H],473
hydroxymethyl,O=C(O)c1cc2cccc(CO)c2[nH]1,O=C(O)c1cc2c[c]cc(CO)c2[nH]1 + [H],474
mercapto,O=C(O)c1cc2cccc(S)c2[nH]1,O=C(O)c1cc2c[c]cc(S)c2[nH]1 + [H],474
vinyl,C=Cc1cccc2cc(C(=O)O)[nH]c12,C=Cc1c[c]cc2cc(C(=O)O)[nH]c12 + [H],474
bromo,O=C(O)c1cc2cccc(Br)c2[nH]1,O=C(O)c1cc2c[c]cc(Br)c2[nH]1 + [H],474
chloro,O=C(O)c1cc2cccc(Cl)c2[nH]1,O=C(O)c1cc2c[c]cc(Cl)c2[nH]1 + [H],474
ethynyl,C#Cc1cccc2cc(C(=O)O)[nH]c12,C#Cc1c[c]cc2cc(C(=O)O)[nH]c12 + [H],475
carbamoyl,NC(=O)c1cccc2cc(C(=O)O)[nH]c12,NC(=O)c1c[c]cc2cc(C(=O)O)[nH]c12 + [H],475
acetyl,CC(=O)c1cccc2cc(C(=O)O)[nH]c12,CC(=O)c1c[c]cc2cc(C(=O)O)[nH]c12 + [H],475
fluoro,O=C(O)c1cc2cccc(F)c2[nH]1,O=C(O)c1cc2c[c]cc(F)c2[nH]1 + [H],475
acetamido,CC(=O)Nc1cccc2cc(C(=O)O)[nH]c12,CC(=O)Nc1c[c]cc2cc(C(=O)O)[nH]c12 + [H],475
methoxycarbonyl,COC(=O)c1cccc2cc(C(=O)O)[nH]c12,COC(=O)c1c[c]cc2cc(C(=O)O)[nH]c12 + [H],475
acetoxy,CC(=O)Oc1cccc2cc(C(=O)O)[nH]c12,CC(=O)Oc1c[c]cc2cc(C(=O)O)[nH]c12 + [H],475
carboxy,O=C(O)c1cc2cccc(C(=O)O)c2[nH]1,O=C(O)c1cc2c[c]cc(C(=O)O)c2[nH]1 + [H],475
formyl,O=Cc1cccc2cc(C(=O)O)[nH]c12,O=Cc1c[c]cc2cc(C(=O)O)[nH]c12 + [H],475
methylsulfonyl,CS(=O)(=O)c1cccc2cc(C(=O)O)[nH]c12,CS(=O)(=O)c1c[c]cc2cc(C(=O)O)[nH]c12 + [H],476
cyano,N#Cc1cccc2cc(C(=O)O)[nH]c12,N#Cc1c[c]cc2cc(C(=O)O)[nH]c12 + [H],477
trifluoromethyl,O=C(O)c1cc2cccc(C(F)(F)F)c2[nH]1,O=C(O)c1cc2c[c]cc(C(F)(F)F)c2[nH]1 + [H],477
nitro,O=C(O)c1cc2cccc([N+](=O)[O-])c2[nH]1,O=C(O)c1cc2c[c]cc([N+](=O)[O-])c2[nH]1 + [H],477

substituent,molecule,product,bond dissociation enthalpy (kJ/mol)
4-nitrophenyl,O=[N+]([O-])c1ccc(C[SiH2]Br)cc1,[CH2]c1ccc([N+](=O)[O-])cc1 + [SiH2]Br,320
4-chlorophenyl,Clc1ccc(C[SiH2]Br)cc1,[CH2]c1ccc(Cl)cc1 + [SiH2]Br,322
mercapto,SC[SiH2]Br,[CH2]S + [SiH2]Br,344
trifluoromethoxy,FC(F)(F)OC[SiH2]Br,[CH2]OC(F)(F)F + [SiH2]Br,350
carbamoyl,NC(=O)C[SiH2]Br,[CH2]C(N)=O + [SiH2]Br,361
propargyl,C#CCC[SiH2]Br,C#CC[CH2] + [SiH2]Br,369
H,C[SiH2]Br,[CH3] + [SiH2]Br,380
methylsulfonyl,CS(=O)(=O)C[SiH2]Br,[CH2]S(C)(=O)=O + [SiH2]Br,381

Deprotonation enthalpy

substituent,molecule,product,deprotonation enthalpy (kJ/mol)
acetamido,CC(=O)NNC(=O)NC(F)(F)F,CC(=O)NNC(=O)[N-]C(F)(F)F,1362
dihydroxyboryl,O=C(NB(O)O)NC(F)(F)F,O=C([N-]C(F)(F)F)NB(O)O,1366
chloro,O=C(NCl)NC(F)(F)F,O=C([N-]C(F)(F)F)NCl,1371
methoxy,CONC(=O)NC(F)(F)F,CONC(=O)[N-]C(F)(F)F,1397
oxiranyl,O=C(NC1CO1)NC(F)(F)F,O=C([N-]C(F)(F)F)NC1CO1,1397
H,NC(=O)NC(F)(F)F,NC(=O)[N-]C(F)(F)F,1413